**Computed conformers (isolated molecules, atoms numbered as in the SMILES, hydrogens last, ±0.1 kcal/mol)**

OB(O)[C@H]1C=CCC[C@@H]1OC(F)(F)F

| conformer | shape | relative energy (kcal/mol) |
| --- | --- | --- |
| 1 | H15-O1-B2-O3 0°; O1-B2-O3-H16 178°; O1-B2-C4-C5 173°; C8-C9-O10-C11 113°; C9-O10-C11-F12 -178° | 0.00 |
| 2 | H15-O1-B2-O3 178°; O1-B2-O3-H16 180°; O1-B2-C4-C5 163°; C8-C9-O10-C11 137°; C9-O10-C11-F12 56° | 2.15 |
| 3 | H15-O1-B2-O3 179°; O1-B2-O3-H16 -176°; O1-B2-C4-C5 -15°; C8-C9-O10-C11 95°; C9-O10-C11-F12 62° | 2.65 |

OB(O)[C@H]1C=CCC[C@@H]1c1ccccc1

| conformer | shape | relative energy (kcal/mol) |
| --- | --- | --- |
| 1 | H16-O1-B2-O3 177°; O1-B2-O3-H17 -1°; O1-B2-C4-C5 -156°; C8-C9-C10-C11 -68° | 0.00 |
| 2 | H16-O1-B2-O3 1°; O1-B2-O3-H17 1°; O1-B2-C4-C5 80°; C8-C9-C10-C11 -59° | 4.18 |
| 3 | H16-O1-B2-O3 180°; O1-B2-O3-H17 -174°; O1-B2-C4-C5 -28°; C8-C9-C10-C11 125° | 8.69 |

OB(O)[C@H]1CCC=C[C@H]1Cl

| conformer | shape | relative energy (kcal/mol) |
| --- | --- | --- |
| 1 | H11-O1-B2-O3 -174°; O1-B2-O3-H12 2°; O1-B2-C4-C5 -111° | 0.00 |
| 2 | H11-O1-B2-O3 179°; O1-B2-O3-H12 -1°; O1-B2-C4-C5 -93° | 1.20 |
| 3 | H11-O1-B2-O3 2°; O1-B2-O3-H12 -5°; O1-B2-C4-C5 3° | 3.34 |
| 4 | H11-O1-B2-O3 178°; O1-B2-O3-H12 177°; O1-B2-C4-C5 171° | 4.05 |
| 5 | H11-O1-B2-O3 -2°; O1-B2-O3-H12 5°; O1-B2-C4-C5 113° | 6.40 |

OB(O)[C@H]1CCC=C[C@@H]1Cl

| conformer | shape | relative energy (kcal/mol) |
| --- | --- | --- |
| 1 | H11-O1-B2-O3 -2°; O1-B2-O3-H12 177°; O1-B2-C4-C5 22° | 0.00 |
| 2 | H11-O1-B2-O3 3°; O1-B2-O3-H12 0°; O1-B2-C4-C5 -84° | 4.16 |
| 3 | H11-O1-B2-O3 1°; O1-B2-O3-H12 -1°; O1-B2-C4-C5 -145° | 10.50 |

OB(O)[C@H]1CCC=C[C@H]1c1ccncc1

| conformer | shape | relative energy (kcal/mol) |
| --- | --- | --- |
| 1 | H16-O1-B2-O3 -1°; O1-B2-O3-H17 178°; O1-B2-C4-C5 167°; C8-C9-C10-C11 -145° | 0.00 |
| 2 | H16-O1-B2-O3 1°; O1-B2-O3-H17 177°; O1-B2-C4-C5 -16°; C8-C9-C10-C11 -145° | 1.22 |
| 3 | H16-O1-B2-O3 2°; O1-B2-O3-H17 -2°; O1-B2-C4-C5 -8°; C8-C9-C10-C11 -142° | 2.84 |
| 4 | H16-O1-B2-O3 176°; O1-B2-O3-H17 177°; O1-B2-C4-C5 159°; C8-C9-C10-C11 -148° | 2.86 |
| 5 | H16-O1-B2-O3 -2°; O1-B2-O3-H17 2°; O1-B2-C4-C5 121°; C8-C9-C10-C11 -152° | 4.72 |

OB(O)[C@H]1CCC=C[C@@H]1c1ccncc1

| conformer | shape | relative energy (kcal/mol) |
| --- | --- | --- |
| 1 | H16-O1-B2-O3 -1°; O1-B2-O3-H17 -180°; O1-B2-C4-C5 13°; C8-C9-C10-C11 -61° | 0.00 |
| 2 | H16-O1-B2-O3 1°; O1-B2-O3-H17 -175°; O1-B2-C4-C5 89°; C8-C9-C10-C11 -26° | 0.09 |
| 3 | H16-O1-B2-O3 180°; O1-B2-O3-H17 0°; O1-B2-C4-C5 28°; C8-C9-C10-C11 -28° | 0.83 |